# Computed proton affinities of [O-][O+]=CCO (gas phase, 298.15 K, ±1.7 kJ/mol)

ion formed	atom	proton affinity (kJ/mol)
[O-][OH+2]=CCO	O	575